**Conformers, computed (gas phase, atoms numbered as in the SMILES, hydrogens last, machine-learned potential, ±0.1 kcal/mol)**

C=Cc1ccc2cccc(OC)c2c1

conformer	shape	relative energy (kcal/mol)
1	C1-C2-C3-C4 1°; C9-C10-O11-C12 0°	0.00
2	C1-C2-C3-C4 -161°; C9-C10-O11-C12 -1°	0.80

C=Cc1ccc2cccc(S(C)(=O)=O)c2c1

conformer	shape	relative energy (kcal/mol)
1	C1-C2-C3-C4 0°; C9-C10-S11-C12 -108°	0.00
2	C1-C2-C3-C4 161°; C9-C10-S11-C12 107°	0.47
3	C1-C2-C3-C4 0°; C9-C10-S11-C12 -1°	3.41
4	C1-C2-C3-C4 162°; C9-C10-S11-C12 0°	4.03

C=Cc1ccc2cccc(SC)c2c1

conformer	shape	relative energy (kcal/mol)
1	C1-C2-C3-C4 4°; C9-C10-S11-C12 -107°	0.00
2	C1-C2-C3-C4 -159°; C9-C10-S11-C12 -107°	0.71
3	C1-C2-C3-C4 -165°; C9-C10-S11-C12 107°	0.74
4	C1-C2-C3-C4 -164°; C9-C10-S11-C12 55°	1.82